## Geometry of C=C[C@@H](S/C=C\[S@@](C)=O)c1ccc(F)cc1, C12H13FOS2 (calculated, isolated molecules, Å, at the energy minimum)

Rotational constants (GHz): 0.837, 0.173, 0.156

29
C=C[C@@H](S/C=C\[S@@](C)=O)c1ccc(F)cc1 C12H13FOS2
C 2.503 -2.034 0.361
C 1.489 -1.511 -0.328
C 0.264 -0.948 0.317
S 0.112 0.851 -0.021
C 1.613 1.413 0.669
C 2.084 2.658 0.541
S 1.301 3.874 -0.479
C 0.539 4.796 0.864
O 2.378 4.732 -1.022
C -1.010 -1.587 -0.176
C -1.366 -1.528 -1.524
C -2.529 -2.134 -1.979
C -3.329 -2.798 -1.066
F -4.454 -3.388 -1.500
C -3.011 -2.874 0.276
C -1.842 -2.260 0.714
H 2.481 -2.084 1.442
H 3.373 -2.435 -0.138
H 1.526 -1.468 -1.410
H 0.330 -1.072 1.399
H 2.159 0.687 1.258
H 3.012 2.979 0.999
H 0.043 5.652 0.414
H -0.185 4.156 1.367
H 1.318 5.127 1.548
H -0.737 -0.996 -2.226
H -2.819 -2.097 -3.019
H -3.665 -3.400 0.955
H -1.577 -2.309 1.762